# Conformers, computed (gas phase, atoms numbered as in the SMILES, hydrogens last, machine-learned potential, ±0.4 kJ/mol)

## CN(CC#N)c1nnsn1

{"conformer": "1", "shape": "C1-N2-C3-C4 65°; C1-N2-C6-N7 -168°", "delta_e_kj_per_mol": 0.0}
{"conformer": "2", "shape": "C1-N2-C3-C4 63°; C1-N2-C6-N7 170°", "delta_e_kj_per_mol": 4.4}

## CN(C/C(=C\c1cncnn1)C(N)=O)c1nnccc1NN

{"conformer": "1", "shape": "C1-N2-C3-C4 157°; N2-C3-C4-C5 99°; C4-C5-C6-C7 53°; C3-C4-C12-N13 139°; C4-C12-N13-H31 -177°", "delta_e_kj_per_mol": 0.0}
{"conformer": "2", "shape": "C1-N2-C3-C4 172°; N2-C3-C4-C5 116°; C4-C5-C6-C7 -136°; C3-C4-C12-N13 8°; C4-C12-N13-H31 20°", "delta_e_kj_per_mol": 1.2}
{"conformer": "3", "shape": "C1-N2-C3-C4 59°; N2-C3-C4-C5 86°; C4-C5-C6-C7 160°; C3-C4-C12-N13 -5°; C4-C12-N13-H31 177°; hydrogen bond N21-H···N11 2.24 Å", "delta_e_kj_per_mol": 3.6}
{"conformer": "4", "shape": "C1-N2-C3-C4 171°; N2-C3-C4-C5 -92°; C4-C5-C6-C7 -171°; C3-C4-C12-N13 25°; C4-C12-N13-H31 -19°", "delta_e_kj_per_mol": 4.1}
{"conformer": "5", "shape": "C1-N2-C3-C4 68°; N2-C3-C4-C5 -118°; C4-C5-C6-C7 -155°; C3-C4-C12-N13 -16°; C4-C12-N13-H31 -175°", "delta_e_kj_per_mol": 6.3}

## CN(CC(=O)[C@@H]1NCC[C@@]2([Si](C)(C)C)CC[C@@H]12)[P@](C)CNN

{"conformer": "1", "shape": "C1-N2-C3-C4 -68°; N2-C3-C4-O5 139°; C3-C4-C6-N7 -48°; C9-C10-Si11-C12 -54°; C1-N2-P18-C19 -99°", "delta_e_kj_per_mol": 0.0}
{"conformer": "2", "shape": "C1-N2-C3-C4 68°; N2-C3-C4-O5 15°; C3-C4-C6-N7 -142°; C9-C10-Si11-C12 -56°; C1-N2-P18-C19 64°; hydrogen bond N7-H···O5 2.18 Å", "delta_e_kj_per_mol": 9.4}
{"conformer": "3", "shape": "C1-N2-C3-C4 156°; N2-C3-C4-O5 147°; C3-C4-C6-N7 -43°; C9-C10-Si11-C12 66°; C1-N2-P18-C19 34°", "delta_e_kj_per_mol": 9.8}
{"conformer": "4", "shape": "C1-N2-C3-C4 -75°; N2-C3-C4-O5 123°; C3-C4-C6-N7 -103°; C9-C10-Si11-C12 -57°; C1-N2-P18-C19 -106°", "delta_e_kj_per_mol": 15.9}
{"conformer": "5", "shape": "C1-N2-C3-C4 -83°; N2-C3-C4-O5 131°; C3-C4-C6-N7 -145°; C9-C10-Si11-C12 -175°; C1-N2-P18-C19 162°", "delta_e_kj_per_mol": 26.9}

## CN(CC(=O)[C@@H]1NCC[C@@]2([Si](C)(C)C)CC[C@H]12)[P@](C)CNN

{"conformer": "1", "shape": "C1-N2-C3-C4 -76°; N2-C3-C4-O5 12°; C3-C4-C6-N7 -46°; C9-C10-Si11-C12 -55°; C1-N2-P18-C19 -149°", "delta_e_kj_per_mol": 0.0}
{"conformer": "2", "shape": "C1-N2-C3-C4 76°; N2-C3-C4-O5 15°; C3-C4-C6-N7 -152°; C9-C10-Si11-C12 70°; C1-N2-P18-C19 65°", "delta_e_kj_per_mol": 2.6}
{"conformer": "3", "shape": "C1-N2-C3-C4 77°; N2-C3-C4-O5 13°; C3-C4-C6-N7 -161°; C9-C10-Si11-C12 71°; C1-N2-P18-C19 68°", "delta_e_kj_per_mol": 10.0}
{"conformer": "4", "shape": "C1-N2-C3-C4 -73°; N2-C3-C4-O5 -4°; C3-C4-C6-N7 -44°; C9-C10-Si11-C12 63°; C1-N2-P18-C19 39°", "delta_e_kj_per_mol": 14.4}
{"conformer": "5", "shape": "C1-N2-C3-C4 137°; N2-C3-C4-O5 120°; C3-C4-C6-N7 -11°; C9-C10-Si11-C12 79°; C1-N2-P18-C19 -68°", "delta_e_kj_per_mol": 17.0}

## CN(CC(=O)[C@@H]1NCC[C@]2([Si](C)(C)C)CC[C@@H]12)[P@@](C)CNN

{"conformer": "1", "shape": "C1-N2-C3-C4 -76°; N2-C3-C4-O5 11°; C3-C4-C6-N7 -157°; C9-C10-Si11-C12 -144°; C1-N2-P18-C19 -60°; C4 on C6 equatorial; Si11 on C10 axial; C15 on C10 equatorial; C16 on C17 equatorial; hydrogen bond N21-H···O5 2.11 Å", "delta_e_kj_per_mol": 0.0}
{"conformer": "2", "shape": "C1-N2-C3-C4 -68°; N2-C3-C4-O5 -14°; C3-C4-C6-N7 178°; C9-C10-Si11-C12 48°; C1-N2-P18-C19 -60°; hydrogen bond N21-H···O5 2.12 Å", "delta_e_kj_per_mol": 4.1}
{"conformer": "3", "shape": "C1-N2-C3-C4 -77°; N2-C3-C4-O5 117°; C3-C4-C6-N7 -138°; C9-C10-Si11-C12 -71°; C1-N2-P18-C19 -49°; C4 on C6 equatorial; Si11 on C10 axial; C15 on C10 equatorial; C16 on C17 equatorial", "delta_e_kj_per_mol": 9.6}
{"conformer": "4", "shape": "C1-N2-C3-C4 -71°; N2-C3-C4-O5 6°; C3-C4-C6-N7 -168°; C9-C10-Si11-C12 48°; C1-N2-P18-C19 118°", "delta_e_kj_per_mol": 11.2}
{"conformer": "5", "shape": "C1-N2-C3-C4 126°; N2-C3-C4-O5 131°; C3-C4-C6-N7 -124°; C9-C10-Si11-C12 169°; C1-N2-P18-C19 -175°; C4 on C6 equatorial; Si11 on C10 axial; C15 on C10 equatorial; C16 on C17 equatorial", "delta_e_kj_per_mol": 26.6}

## CN(CC(=O)NC(F)F)c1nc(N)cs1

{"conformer": "1", "shape": "C1-N2-C3-C4 -99°; N2-C3-C4-O5 110°; C3-C4-N6-C7 174°; C4-N6-C7-F8 -114°; C1-N2-C10-N11 178°; hydrogen bond N6-H···N11 2.02 Å", "delta_e_kj_per_mol": 0.0}
{"conformer": "2", "shape": "C1-N2-C3-C4 -137°; N2-C3-C4-O5 -166°; C3-C4-N6-C7 -175°; C4-N6-C7-F8 109°; C1-N2-C10-N11 -164°", "delta_e_kj_per_mol": 5.6}
{"conformer": "3", "shape": "C1-N2-C3-C4 -81°; N2-C3-C4-O5 158°; C3-C4-N6-C7 -178°; C4-N6-C7-F8 125°; C1-N2-C10-N11 -169°", "delta_e_kj_per_mol": 6.2}
{"conformer": "4", "shape": "C1-N2-C3-C4 -115°; N2-C3-C4-O5 -176°; C3-C4-N6-C7 -179°; C4-N6-C7-F8 -124°; C1-N2-C10-N11 14°", "delta_e_kj_per_mol": 9.8}